# Reaction enthalpies from bond strengths (computed, isolated molecules, 298.15 K, bond dissociation enthalpies in kJ/mol, from a machine-learned potential, ±1.9 kJ/mol)

C=C=CCCl + CCl -> C=C=CC(C)Cl + Cl: ΔH -44 kJ/mol
  broken: C-H in C=C=CCCl 363, C-Cl in CCl 350
  formed: C-C in C=C=CC(C)Cl 326, H-Cl in Cl 431

C=C=COC(C)=O + Cl -> CC(=O)OC=C=CCl + [H][H]: ΔH 74 kJ/mol
  broken: C-H in C=C=COC(C)=O 368, Cl-H in Cl 431
  formed: C-Cl in CC(=O)OC=C=CCl 290, H-H in [H][H] 435

C=C=COC(F)(F)F + [H][H] -> OC(F)(F)F + C=C=C: ΔH -95 kJ/mol
  broken: O-C in C=C=COC(F)(F)F 349, H-H in [H][H] 435
  formed: O-H in OC(F)(F)F 500, C-H in C=C=C 379

C=C=CS(C)=O + ClCl -> C=C=CS(=O)CCl + Cl: ΔH -104 kJ/mol
  broken: C-H in C=C=CS(C)=O 426, Cl-Cl in ClCl 242
  formed: C-Cl in C=C=CS(=O)CCl 341, H-Cl in Cl 431